A relaxed molecule: calculated positions (Å); atoms in the order of the SMILES, hydrogens last

C=CO[C@@H](/C=C/N(C)C)CCO:

Positions:
C1 -0.204 2.854 -2.183
C2 0.165 2.024 -1.211
O3 0.887 0.898 -1.460
C4 1.073 0.029 -0.318
C5 -0.222 -0.570 0.112
C6 -0.717 -0.375 1.345
N7 -1.840 -0.956 1.895
C8 -2.682 -1.715 1.000
C9 -2.561 -0.143 2.855
C10 2.098 -1.011 -0.739
C11 3.410 -0.420 -1.238
O12 3.326 0.098 -2.551
H13 -0.750 3.748 -1.931
H14 0.030 2.653 -3.217
H15 -0.078 2.201 -0.171
H16 1.490 0.633 0.497
H17 -0.731 -1.188 -0.616
H18 -0.184 0.274 2.033
H19 -3.115 -1.090 0.208
H20 -3.489 -2.167 1.571
H21 -2.102 -2.509 0.532
H22 -3.236 -0.775 3.428
H23 -3.149 0.649 2.375
H24 -1.855 0.318 3.543
H25 2.292 -1.641 0.131
H26 1.671 -1.645 -1.518
H27 3.753 0.351 -0.537
H28 4.172 -1.196 -1.270
H29 2.550 0.666 -2.568

Double bonds: C1=C2, C5=C6

Angles: C1–C2–O3 122°, C2–O3–C4 115°, O3–C4–C5 111°, O3–C4–C10 106°, C5–C4–C10 113°, C4–C5–C6 122°, C5–C6–N7 127°, C6–N7–C8 117°, C6–N7–C9 116°, C8–N7–C9 115°, C4–C10–C11 114°, C10–C11–O12 113°

C4 [C@@H]: H16, C5, C10 clockwise seen from O3
C5=C6 E: C4 and N7 on opposite sides